**Calculated bonds broken and formed (isolated molecules, 298.15 K, bond dissociation enthalpies in kcal/mol, machine-learned potential, ±0.5 kcal/mol)**

COCOC(=O)C(N)OC(C)=O + hydrogen ([H][H]) → COCOC=O + CC(=O)OCN: ΔH -3.1 kcal/mol
  broken: C-C in COCOC(=O)C(N)OC(C)=O 86.6, H-H in hydrogen ([H][H]) 104.1
  formed: C-H in COCOC=O 97.4, C-H in CC(=O)OCN 96.4

c1ccc2[nH]nnc2c1 + chlorine (ClCl) → Clc1ccc2[nH]nnc2c1 + hydrogen chloride (Cl): ΔH -28.3 kcal/mol
  broken: C-H in c1ccc2[nH]nnc2c1 113.4, Cl-Cl in chlorine (ClCl) 57.8
  formed: C-Cl in Clc1ccc2[nH]nnc2c1 96.5, H-Cl in hydrogen chloride (Cl) 103.0